Conformers, computed (gas phase, atoms numbered as in the SMILES, hydrogens last, machine-learned potential, ±0.1 kcal/mol)

C1=CC[C@H]([C@H]2CO2)CC1

conformer: shape | relative energy (kcal/mol)
1: C3-C4-C5-C6 93° | 0.00
2: C3-C4-C5-C6 100° | 0.68
3: C3-C4-C5-C6 -21° | 0.89
4: C3-C4-C5-C6 -144° | 1.05
5: C3-C4-C5-C6 -38° | 1.16

Clc1cccc(OCCc2ccccc2)c1

1: C5-C6-O7-C8 180°; C6-O7-C8-C9 -180°; O7-C8-C9-C10 -180°; C8-C9-C10-C11 -89° | 0.00
2: C5-C6-O7-C8 0°; C6-O7-C8-C9 180°; O7-C8-C9-C10 -180°; C8-C9-C10-C11 89° | 0.12
3: C5-C6-O7-C8 -177°; C6-O7-C8-C9 176°; O7-C8-C9-C10 -66°; C8-C9-C10-C11 -90° | 0.31
4: C5-C6-O7-C8 -177°; C6-O7-C8-C9 177°; O7-C8-C9-C10 -67°; C8-C9-C10-C11 -93° | 0.32
5: C5-C6-O7-C8 -3°; C6-O7-C8-C9 -177°; O7-C8-C9-C10 65°; C8-C9-C10-C11 -91° | 0.47

CS(=O)(=O)C(NC(=O)c1ccccc1)S(C)(=O)=O

1: C1-S2-C5-N6 -151°; S2-C5-N6-C7 -132°; C5-N6-C7-O8 -12°; N6-C7-C9-C10 158°; S2-C5-S15-C16 -172° | 0.00
2: C1-S2-C5-N6 -149°; S2-C5-N6-C7 -131°; C5-N6-C7-O8 -8°; N6-C7-C9-C10 18°; S2-C5-S15-C16 -173°; hydrogen bond N6-H···O4 2.18 Å | 0.24
3: C1-S2-C5-N6 -52°; S2-C5-N6-C7 -127°; C5-N6-C7-O8 10°; N6-C7-C9-C10 -24°; S2-C5-S15-C16 69° | 1.43

C=CS(=O)(=O)CCCC(C)=O

1: C1-C2-S3-O4 -133°; C2-S3-C6-C7 59°; S3-C6-C7-C8 60°; C6-C7-C8-C9 -93°; C7-C8-C9-C10 158° | 0.00
2: C1-C2-S3-O4 3°; C2-S3-C6-C7 -168°; S3-C6-C7-C8 -56°; C6-C7-C8-C9 -56°; C7-C8-C9-C10 160° | 0.30
3: C1-C2-S3-O4 -1°; C2-S3-C6-C7 -173°; S3-C6-C7-C8 -56°; C6-C7-C8-C9 -55°; C7-C8-C9-C10 160° | 0.40

CCCN(C=O)CCN

1: C1-C2-C3-N4 178°; C2-C3-N4-C5 -80°; C3-N4-C5-O6 2°; C3-N4-C7-C8 -71°; N4-C7-C8-N9 -63° | 0.00
2: C1-C2-C3-N4 61°; C2-C3-N4-C5 -105°; C3-N4-C5-O6 -1°; C3-N4-C7-C8 73°; N4-C7-C8-N9 61° | 0.19
3: C1-C2-C3-N4 -177°; C2-C3-N4-C5 -97°; C3-N4-C5-O6 177°; C3-N4-C7-C8 85°; N4-C7-C8-N9 60° | 0.54
4: C1-C2-C3-N4 -63°; C2-C3-N4-C5 106°; C3-N4-C5-O6 180°; C3-N4-C7-C8 -94°; N4-C7-C8-N9 -180° | 0.68
5: C1-C2-C3-N4 63°; C2-C3-N4-C5 -113°; C3-N4-C5-O6 -179°; C3-N4-C7-C8 -102°; N4-C7-C8-N9 -176° | 0.83

COc1ccccc1C#COC(=O)c1nc(C(=O)O)nn1C(C)=O

1: C1-O2-C3-C4 0°; C10-O11-C12-O13 3°; O11-C12-C14-N15 -105°; N15-C16-C17-O18 180°; C16-C17-O19-H32 -180° | 0.00
2: C1-O2-C3-C4 0°; C10-O11-C12-O13 3°; O11-C12-C14-N15 -106°; N15-C16-C17-O18 -180°; C16-C17-O19-H32 -180° | 0.14
3: C1-O2-C3-C4 0°; C10-O11-C12-O13 3°; O11-C12-C14-N15 -103°; N15-C16-C17-O18 1°; C16-C17-O19-H32 180° | 0.43
4: C1-O2-C3-C4 1°; C10-O11-C12-O13 0°; O11-C12-C14-N15 65°; N15-C16-C17-O18 -179°; C16-C17-O19-H32 -180° | 0.49